## Conformers, calculated (gas phase, atoms numbered as in the SMILES, hydrogens last, ±0.004 eV)

### C=C(/C=C\COC)CF

conformer,shape,ΔE (eV)
1,C1-C2-C3-C4 -41°; C3-C4-C5-O6 -146°; C4-C5-O6-C7 -177°; C1-C2-C8-F9 -3°,0.000
2,C1-C2-C3-C4 46°; C3-C4-C5-O6 138°; C4-C5-O6-C7 -71°; C1-C2-C8-F9 3°,0.009
3,C1-C2-C3-C4 43°; C3-C4-C5-O6 -95°; C4-C5-O6-C7 -178°; C1-C2-C8-F9 3°,0.012
4,C1-C2-C3-C4 177°; C3-C4-C5-O6 136°; C4-C5-O6-C7 -73°; C1-C2-C8-F9 114°,0.029
5,C1-C2-C3-C4 179°; C3-C4-C5-O6 -159°; C4-C5-O6-C7 -178°; C1-C2-C8-F9 122°,0.030

### N#COCCc1ccc[nH]1

conformer,shape,ΔE (eV)
1,C2-O3-C4-C5 -176°; O3-C4-C5-C6 69°; C4-C5-C6-C7 117°,0.000
2,C2-O3-C4-C5 67°; O3-C4-C5-C6 -177°; C4-C5-C6-C7 -87°,0.016
3,C2-O3-C4-C5 179°; O3-C4-C5-C6 179°; C4-C5-C6-C7 93°,0.049
4,C2-O3-C4-C5 56°; O3-C4-C5-C6 59°; C4-C5-C6-C7 -96°,0.054

### COC(=O)[C@@H](N)C(=O)OCCN

conformer,shape,ΔE (eV)
1,C1-O2-C3-O4 -2°; O2-C3-C5-N6 -68°; C3-C5-N6-H17 72°; C3-C5-C7-O8 -128°; C5-C7-O9-C10 -174°,0.000
2,C1-O2-C3-O4 -3°; O2-C3-C5-N6 176°; C3-C5-N6-H17 -73°; C3-C5-C7-O8 -36°; C5-C7-O9-C10 168°,0.011
3,C1-O2-C3-O4 -4°; O2-C3-C5-N6 154°; C3-C5-N6-H17 162°; C3-C5-C7-O8 1°; C5-C7-O9-C10 180°,0.030
4,C1-O2-C3-O4 -4°; O2-C3-C5-N6 158°; C3-C5-N6-H17 161°; C3-C5-C7-O8 -8°; C5-C7-O9-C10 176°,0.032
5,C1-O2-C3-O4 0°; O2-C3-C5-N6 54°; C3-C5-N6-H17 -55°; C3-C5-C7-O8 101°; C5-C7-O9-C10 174°,0.032

### C[C@@H]1CCCC[C@@H](Cl)N1

conformer,shape,ΔE (eV)
1,differs in other angles,0.000
2,differs in other angles,0.275
3,differs in other angles,0.357

### CS[C@@H]1CCC[C@@H](C(C)C)NCS1

conformer,shape,ΔE (eV)
1,C1-S2-C3-C4 -173°; C6-C7-C8-C9 -69°,0.000
2,C1-S2-C3-C4 -166°; C6-C7-C8-C9 -168°,0.022
3,C1-S2-C3-C4 -172°; C6-C7-C8-C9 170°,0.026
4,C1-S2-C3-C4 -171°; C6-C7-C8-C9 54°,0.037
5,C1-S2-C3-C4 -77°; C6-C7-C8-C9 -173°,0.049

### CS[C@@H]1CCC[C@H](C(C)C)NCS1

conformer,shape,ΔE (eV)
1,C1-S2-C3-C4 -174°; C6-C7-C8-C9 164°,0.000
2,C1-S2-C3-C4 -166°; C6-C7-C8-C9 -55°,0.090
3,C1-S2-C3-C4 58°; C6-C7-C8-C9 57°,0.131
4,C1-S2-C3-C4 -167°; C6-C7-C8-C9 174°,0.138
5,C1-S2-C3-C4 59°; C6-C7-C8-C9 170°,0.171